# Conformers of NC(=O)[C@H]1OCSC[C@@H]1NC(=O)c1ncc2ccccc2n1, calculated (gas phase, atoms numbered as in the SMILES, hydrogens last, ±0.4 kJ/mol)

conformer: shape, relative energy (kJ/mol)
1: H23-N1-C2-O3 -4°; N1-C2-C4-O5 -20°; C8-C9-N10-C11 71°; C9-N10-C11-O12 -7°; N10-C11-C13-N14 172°; C2 on C4 equatorial; N10 on C9 equatorial; hydrogen bond N10-H···O3 2.13 Å, 0.00
2: H23-N1-C2-O3 -179°; N1-C2-C4-O5 155°; C8-C9-N10-C11 162°; C9-N10-C11-O12 -5°; N10-C11-C13-N14 -5°; C2 on C4 axial; N10 on C9 axial, 5.71
3: H23-N1-C2-O3 -2°; N1-C2-C4-O5 33°; C8-C9-N10-C11 78°; C9-N10-C11-O12 8°; N10-C11-C13-N14 8°; C2 on C4 axial; N10 on C9 axial, 7.90
4: H23-N1-C2-O3 180°; N1-C2-C4-O5 -25°; C8-C9-N10-C11 143°; C9-N10-C11-O12 -15°; N10-C11-C13-N14 177°; C2 on C4 equatorial; N10 on C9 equatorial, 8.67